Calculated conformers (isolated molecules, atoms numbered as in the SMILES, hydrogens last, ±0.4 kJ/mol)

C=CO[C@@H](/C=C\B(O)O)OC(C)=O:

| conformer | shape | energy above the lowest (kJ/mol) |
| --- | --- | --- |
| 1 | C1-C2-O3-C4 3°; C2-O3-C4-C5 166°; O3-C4-C5-C6 -127°; C5-C6-B7-O8 142°; C6-B7-O8-H20 179°; hydrogen bond O9-H···O13 1.81 Å | 0.0 |
| 2 | C1-C2-O3-C4 3°; C2-O3-C4-C5 167°; O3-C4-C5-C6 -126°; C5-C6-B7-O8 138°; C6-B7-O8-H20 -3°; hydrogen bond O9-H···O13 1.83 Å | 10.5 |
| 3 | C1-C2-O3-C4 -8°; C2-O3-C4-C5 172°; O3-C4-C5-C6 -77°; C5-C6-B7-O8 31°; C6-B7-O8-H20 5° | 17.6 |

CP(C)[C@@H]1CCC[C@@H]([Si](C)(C)C)[C@@H]1/C=N/OB(O)O:

| conformer | shape | energy above the lowest (kJ/mol) |
| --- | --- | --- |
| 1 | C1-P2-C4-C5 -176°; C7-C8-Si9-C10 -40°; C8-C13-C14-N15 110°; C14-N15-O16-B17 -178°; N15-O16-B17-O18 180°; P2 on C4 equatorial; Si9 on C8 axial; C14 on C13 axial; hydrogen bond O19-H···N15 2.15 Å | 0.0 |
| 2 | C1-P2-C4-C5 -175°; C7-C8-Si9-C10 -69°; C8-C13-C14-N15 109°; C14-N15-O16-B17 -180°; N15-O16-B17-O18 179°; P2 on C4 equatorial; Si9 on C8 axial; C14 on C13 axial; hydrogen bond O19-H···N15 2.15 Å | 0.3 |
| 3 | C1-P2-C4-C5 25°; C7-C8-Si9-C10 -47°; C8-C13-C14-N15 124°; C14-N15-O16-B17 -179°; N15-O16-B17-O18 180°; P2 on C4 axial; Si9 on C8 equatorial; C14 on C13 equatorial; hydrogen bond O19-H···N15 2.15 Å | 5.9 |
| 4 | C1-P2-C4-C5 29°; C7-C8-Si9-C10 -163°; C8-C13-C14-N15 -5°; C14-N15-O16-B17 180°; N15-O16-B17-O18 180°; P2 on C4 equatorial; Si9 on C8 axial; C14 on C13 axial; hydrogen bond O19-H···N15 2.14 Å | 6.8 |
| 5 | C1-P2-C4-C5 170°; C7-C8-Si9-C10 76°; C8-C13-C14-N15 -54°; C14-N15-O16-B17 178°; N15-O16-B17-O18 0°; P2 on C4 equatorial; Si9 on C8 axial; C14 on C13 axial; hydrogen bond O18-H···N15 2.14 Å | 17.7 |

CP(C)[C@@H]1CCC[C@@H]([Si](C)(C)C)[C@H]1/C=N/OB(O)O:

| conformer | shape | energy above the lowest (kJ/mol) |
| --- | --- | --- |
| 1 | C1-P2-C4-C5 -164°; C7-C8-Si9-C10 -68°; C8-C13-C14-N15 -121°; C14-N15-O16-B17 -179°; N15-O16-B17-O18 179°; P2 on C4 axial; Si9 on C8 equatorial; C14 on C13 axial; hydrogen bond O19-H···N15 2.14 Å | 0.0 |
| 2 | C1-P2-C4-C5 -163°; C7-C8-Si9-C10 44°; C8-C13-C14-N15 126°; C14-N15-O16-B17 179°; N15-O16-B17-O18 0°; P2 on C4 axial; Si9 on C8 equatorial; C14 on C13 axial; hydrogen bond O18-H···N15 2.14 Å | 6.5 |
| 3 | C1-P2-C4-C5 -159°; C7-C8-Si9-C10 164°; C8-C13-C14-N15 11°; C14-N15-O16-B17 -176°; N15-O16-B17-O18 179°; P2 on C4 axial; Si9 on C8 equatorial; C14 on C13 axial; hydrogen bond O19-H···N15 2.17 Å | 6.8 |

C[Si](C)(C)[C@@H]1CSC[C@@H]2CCN(C(N)=O)C[C@@H]21:

| conformer | shape | energy above the lowest (kJ/mol) |
| --- | --- | --- |
| 1 | C1-Si2-C5-C6 168°; C11-N12-C13-N14 -25°; N12-C13-N14-H37 -166°; Si2 on C5 equatorial; C10 on C9 equatorial; C16 on C17 axial | 0.0 |
| 2 | C1-Si2-C5-C6 168°; C11-N12-C13-N14 174°; N12-C13-N14-H37 37°; Si2 on C5 equatorial; C10 on C9 equatorial; C16 on C17 axial | 3.8 |
| 3 | C1-Si2-C5-C6 -61°; C11-N12-C13-N14 -28°; N12-C13-N14-H37 -165° | 27.8 |
| 4 | C1-Si2-C5-C6 -59°; C11-N12-C13-N14 -25°; N12-C13-N14-H37 -167° | 29.7 |
| 5 | C1-Si2-C5-C6 -58°; C11-N12-C13-N14 175°; N12-C13-N14-H37 37° | 32.0 |